Bond strengths, computed (gas phase, 298.15 K, ±0.5 kcal/mol)

NNc1ccccn1

{"bond": "N-N", "radicals_formed": "[NH2] + [NH]c1ccccn1", "bond_dissociation_enthalpy_kcal_per_mol": 58.6}
{"bond": "N-H", "radicals_formed": "N[N]c1ccccn1 + [H]", "bond_dissociation_enthalpy_kcal_per_mol": 74.2}
{"bond": "N-H", "radicals_formed": "[NH]Nc1ccccn1 + [H]", "bond_dissociation_enthalpy_kcal_per_mol": 80.3}
{"bond": "C-N", "radicals_formed": "[NH]N + [c]1ccccn1", "bond_dissociation_enthalpy_kcal_per_mol": 85.3}
{"bond": "C-H", "radicals_formed": "NNc1ccc[c]n1 + [H]", "bond_dissociation_enthalpy_kcal_per_mol": 107.7}
{"bond": "C-H", "radicals_formed": "NNc1c[c]ccn1 + [H]", "bond_dissociation_enthalpy_kcal_per_mol": 112.1}
{"bond": "C-H", "radicals_formed": "NNc1[c]cccn1 + [H]", "bond_dissociation_enthalpy_kcal_per_mol": 113.1}
{"bond": "C-H", "radicals_formed": "NNc1cc[c]cn1 + [H]", "bond_dissociation_enthalpy_kcal_per_mol": 114.6}

NNc1cccnn1

{"bond": "N-N", "radicals_formed": "[NH2] + [NH]c1cccnn1", "bond_dissociation_enthalpy_kcal_per_mol": 59.7}
{"bond": "N-H", "radicals_formed": "N[N]c1cccnn1 + [H]", "bond_dissociation_enthalpy_kcal_per_mol": 74.2}
{"bond": "N-H", "radicals_formed": "[NH]Nc1cccnn1 + [H]", "bond_dissociation_enthalpy_kcal_per_mol": 80.5}
{"bond": "C-N", "radicals_formed": "[NH]N + [c]1cccnn1", "bond_dissociation_enthalpy_kcal_per_mol": 86.3}
{"bond": "C-H", "radicals_formed": "NNc1cc[c]nn1 + [H]", "bond_dissociation_enthalpy_kcal_per_mol": 109.4}
{"bond": "C-H", "radicals_formed": "NNc1[c]ccnn1 + [H]", "bond_dissociation_enthalpy_kcal_per_mol": 110.8}
{"bond": "C-H", "radicals_formed": "NNc1c[c]cnn1 + [H]", "bond_dissociation_enthalpy_kcal_per_mol": 111.6}

NNc1ccco1

{"bond": "N-N", "radicals_formed": "[NH2] + [NH]c1ccco1", "bond_dissociation_enthalpy_kcal_per_mol": 42.1}
{"bond": "N-H", "radicals_formed": "N[N]c1ccco1 + [H]", "bond_dissociation_enthalpy_kcal_per_mol": 69.6}
{"bond": "N-H", "radicals_formed": "[NH]Nc1ccco1 + [H]", "bond_dissociation_enthalpy_kcal_per_mol": 81.9}
{"bond": "C-N", "radicals_formed": "[NH]N + [c]1ccco1", "bond_dissociation_enthalpy_kcal_per_mol": 91.2}
{"bond": "C-H", "radicals_formed": "NNc1c[c]co1 + [H]", "bond_dissociation_enthalpy_kcal_per_mol": 119.6}
{"bond": "C-H", "radicals_formed": "NNc1[c]cco1 + [H]", "bond_dissociation_enthalpy_kcal_per_mol": 120.6}
{"bond": "C-H", "radicals_formed": "NNc1cc[c]o1 + [H]", "bond_dissociation_enthalpy_kcal_per_mol": 120.7}